**Acidities, computed (isolated molecules, 298.15 K, from a machine-learned potential, ±0.02 eV)**

c1[nH]cc2c1CCC2

ion formed: atom, deprotonation enthalpy (eV)
c1[n-]cc2c1CCC2: N, 15.633

O=C(O)C(NC1CCC1)C1CCC1

O=C([O-])C(NC1CCC1)C1CCC1: O, 14.694
O=C(O)[C-](NC1CCC1)C1CCC1: C, 15.845